**Conformers (calculated, isolated molecules, atoms numbered as in the SMILES, hydrogens last, ±0.4 kJ/mol)**

C=C[C@H](COC)S/C=C\CC

conformer: shape | ΔE (kJ/mol)
- 1: C1-C2-C3-C4 -126°; C2-C3-C4-O5 64°; C3-C4-O5-C6 -180°; C2-C3-S7-C8 -64°; C3-S7-C8-C9 -178° | 0.0
- 2: C1-C2-C3-C4 -128°; C2-C3-C4-O5 66°; C3-C4-O5-C6 180°; C2-C3-S7-C8 -171°; C3-S7-C8-C9 -152° | 0.9
- 3: C1-C2-C3-C4 -122°; C2-C3-C4-O5 178°; C3-C4-O5-C6 178°; C2-C3-S7-C8 -58°; C3-S7-C8-C9 173° | 1.5
- 4: C1-C2-C3-C4 -115°; C2-C3-C4-O5 175°; C3-C4-O5-C6 176°; C2-C3-S7-C8 -157°; C3-S7-C8-C9 155° | 3.4
- 5: C1-C2-C3-C4 -130°; C2-C3-C4-O5 57°; C3-C4-O5-C6 71°; C2-C3-S7-C8 -171°; C3-S7-C8-C9 -150° | 3.9

CS(=O)(=O)C[C@H]([SiH3])Cl

- 1: C1-S2-C5-C6 -78°; S2-C5-C6-Si7 -163° | 0.0
- 2: C1-S2-C5-C6 -173°; S2-C5-C6-Si7 -63° | 4.5
- 3: C1-S2-C5-C6 91°; S2-C5-C6-Si7 -72° | 9.6
- 4: C1-S2-C5-C6 -77°; S2-C5-C6-Si7 -88° | 10.3
- 5: C1-S2-C5-C6 163°; S2-C5-C6-Si7 -168° | 11.0